Conformers, computed (gas phase, atoms numbered as in the SMILES, hydrogens last, from a machine-learned potential, ±0.4 kJ/mol)

CCc1cnc(S[C@H]2CO[C@H]3CCC[C@H]3C2)cc1[N+](=O)[O-]:

conformer	shape	energy above the lowest (kJ/mol)
1	C1-C2-C3-C4 111°; N5-C6-S7-C8 2°; C6-S7-C8-C9 78°; C17-C18-N19-O20 -37°; S7 on C8 axial; C12 on C11 equatorial; C14 on C15 axial	0.00
2	C1-C2-C3-C4 11°; N5-C6-S7-C8 -1°; C6-S7-C8-C9 79°; C17-C18-N19-O20 -35°; S7 on C8 axial; C12 on C11 equatorial; C14 on C15 axial	3.98
3	C1-C2-C3-C4 -88°; N5-C6-S7-C8 -7°; C6-S7-C8-C9 161°; C17-C18-N19-O20 -33°	5.64
4	C1-C2-C3-C4 -110°; N5-C6-S7-C8 1°; C6-S7-C8-C9 159°; C17-C18-N19-O20 38°	5.91
5	C1-C2-C3-C4 -12°; N5-C6-S7-C8 -1°; C6-S7-C8-C9 70°; C17-C18-N19-O20 -143°	9.19

CCc1cnc(S[C@H]2CO[C@@H]3CCC[C@H]3C2)cc1[N+](=O)[O-]:

conformer	shape	energy above the lowest (kJ/mol)
1	C1-C2-C3-C4 -87°; N5-C6-S7-C8 0°; C6-S7-C8-C9 79°; C17-C18-N19-O20 146°; S7 on C8 equatorial; C12 on C11 equatorial; C14 on C15 equatorial	0.00
2	C1-C2-C3-C4 110°; N5-C6-S7-C8 3°; C6-S7-C8-C9 78°; C17-C18-N19-O20 143°; S7 on C8 equatorial; C12 on C11 equatorial; C14 on C15 equatorial	0.44
3	C1-C2-C3-C4 -87°; N5-C6-S7-C8 -2°; C6-S7-C8-C9 156°; C17-C18-N19-O20 -33°; S7 on C8 equatorial; C12 on C11 equatorial; C14 on C15 equatorial	3.38
4	C1-C2-C3-C4 -13°; N5-C6-S7-C8 3°; C6-S7-C8-C9 78°; C17-C18-N19-O20 -143°; S7 on C8 equatorial; C12 on C11 equatorial; C14 on C15 equatorial	4.09
5	C1-C2-C3-C4 -10°; N5-C6-S7-C8 -3°; C6-S7-C8-C9 159°; C17-C18-N19-O20 -144°; S7 on C8 equatorial; C12 on C11 equatorial; C14 on C15 equatorial	7.41

CCc1cnc(S[C@H]2CO[C@@H]3CCC[C@@H]3C2)cc1[N+](=O)[O-]:

conformer	shape	energy above the lowest (kJ/mol)
1	C1-C2-C3-C4 -14°; N5-C6-S7-C8 -6°; C6-S7-C8-C9 161°; C17-C18-N19-O20 36°; S7 on C8 equatorial; C12 on C11 equatorial; C14 on C15 axial	0.00
2	C1-C2-C3-C4 -109°; N5-C6-S7-C8 -177°; C6-S7-C8-C9 76°; C17-C18-N19-O20 -145°; S7 on C8 equatorial; C12 on C11 equatorial; C14 on C15 axial	1.39
3	C1-C2-C3-C4 -111°; N5-C6-S7-C8 7°; C6-S7-C8-C9 -68°; C17-C18-N19-O20 -143°; S7 on C8 equatorial; C12 on C11 equatorial; C14 on C15 axial	2.04
4	C1-C2-C3-C4 111°; N5-C6-S7-C8 1°; C6-S7-C8-C9 70°; C17-C18-N19-O20 -37°	4.52
5	C1-C2-C3-C4 -87°; N5-C6-S7-C8 -3°; C6-S7-C8-C9 163°; C17-C18-N19-O20 -32°	6.51

O=CCc1nnc2ncnnc2c1SCc1nnn[nH]1:

conformer	shape	energy above the lowest (kJ/mol)
1	O1-C2-C3-C4 -9°; C2-C3-C4-N5 -102°; C12-C13-S14-C15 40°; C13-S14-C15-C16 42°; S14-C15-C16-N17 -146°; hydrogen bond N20-H···O1 1.87 Å	0.00
2	O1-C2-C3-C4 3°; C2-C3-C4-N5 108°; C12-C13-S14-C15 -53°; C13-S14-C15-C16 -131°; S14-C15-C16-N17 -111°; hydrogen bond N20-H···O1 1.98 Å	9.25
3	O1-C2-C3-C4 3°; C2-C3-C4-N5 108°; C12-C13-S14-C15 -63°; C13-S14-C15-C16 122°; S14-C15-C16-N17 115°; hydrogen bond N20-H···N11 2.14 Å	9.28